Conformers of COCCN(C)/C=C/c1ccc(F)cc1, calculated (isolated molecules, atoms numbered as in the SMILES, hydrogens last, ±0.4 kJ/mol)

| conformer | shape | relative energy (kJ/mol) |
| --- | --- | --- |
| 1 | C1-O2-C3-C4 177°; O2-C3-C4-N5 -68°; C3-C4-N5-C6 76°; C4-N5-C7-C8 154°; C7-C8-C9-C10 -21° | 0.00 |
| 2 | C1-O2-C3-C4 176°; O2-C3-C4-N5 -67°; C3-C4-N5-C6 77°; C4-N5-C7-C8 153°; C7-C8-C9-C10 -23° | 0.02 |
| 3 | C1-O2-C3-C4 -174°; O2-C3-C4-N5 66°; C3-C4-N5-C6 70°; C4-N5-C7-C8 158°; C7-C8-C9-C10 22° | 2.72 |
| 4 | C1-O2-C3-C4 179°; O2-C3-C4-N5 -180°; C3-C4-N5-C6 71°; C4-N5-C7-C8 153°; C7-C8-C9-C10 -23° | 3.47 |